Isomers (computed, gas phase, 298.15 K, ±1 kJ/mol)

C10H10F3NO:

isomer	ΔH relative to the lowest isomer listed (kJ/mol)
C/N=C(\O)Cc1ccc(C(F)(F)F)cc1	3
C/N=C(/O)Cc1ccc(C(F)(F)F)cc1	0

C8H12N2O2S:

isomer	ΔH relative to the lowest isomer listed (kJ/mol)
C[S@](=O)[C@](N)(O)Cc1ccncc1	3
C[S@](=O)[C@@](N)(O)Cc1ccncc1	0

C9H12O:

isomer	ΔH relative to the lowest isomer listed (kJ/mol)
COC[C@H]1[C@H]2C=CC=C[C@H]21	3
COC[C@@H]1[C@H]2C=CC=C[C@H]21	0